## Conformers, computed (gas phase, atoms numbered as in the SMILES, hydrogens last, from a machine-learned potential, ±0.1 kcal/mol)

### O=Cc1c(OC(F)(F)F)ccc2nnncc12

conformer: shape | relative energy (kcal/mol)
1: O1-C2-C3-C4 174°; C3-C4-O5-C6 -100°; C4-O5-C6-F7 178° | 0.00
2: O1-C2-C3-C4 -180°; C3-C4-O5-C6 -180°; C4-O5-C6-F7 180° | 0.36
3: O1-C2-C3-C4 24°; C3-C4-O5-C6 -105°; C4-O5-C6-F7 -74° | 4.04

### O=Cc1c[nH]c(C(=O)O)c1

1: O1-C2-C3-C4 180°; N5-C6-C7-O8 0°; C6-C7-O9-H14 -180° | 0.00
2: O1-C2-C3-C4 0°; N5-C6-C7-O8 -180°; C6-C7-O9-H14 -180° | 1.32
3: O1-C2-C3-C4 -180°; N5-C6-C7-O8 0°; C6-C7-O9-H14 0° | 4.14

### O=Cc1c[nH]c(OCS(=O)(=O)N[C@H]2CNC[C@H]3CNC[C@H]32)c1

1: O1-C2-C3-C4 -180°; N5-C6-O7-C8 178°; C6-O7-C8-S9 -158°; O7-C8-S9-O10 177°; C8-S9-N12-C13 73°; hydrogen bond N12-H···N19 1.99 Å | 0.00
2: O1-C2-C3-C4 0°; N5-C6-O7-C8 64°; C6-O7-C8-S9 -102°; O7-C8-S9-O10 58°; C8-S9-N12-C13 93°; hydrogen bond N5-H···O10 1.97 Å | 0.99
3: O1-C2-C3-C4 -180°; N5-C6-O7-C8 -91°; C6-O7-C8-S9 66°; O7-C8-S9-O10 37°; C8-S9-N12-C13 -98°; hydrogen bond N5-H···O10 2.29 Å; hydrogen bond N12-H···N19 1.95 Å | 1.14
4: O1-C2-C3-C4 179°; N5-C6-O7-C8 -170°; C6-O7-C8-S9 -94°; O7-C8-S9-O10 58°; C8-S9-N12-C13 -99°; N12 on C13 equatorial; C18 on C17 equatorial; C20 on C21 axial | 1.68
5: O1-C2-C3-C4 0°; N5-C6-O7-C8 -178°; C6-O7-C8-S9 -175°; O7-C8-S9-O10 -56°; C8-S9-N12-C13 -96°; N12 on C13 equatorial; C18 on C17 equatorial; C20 on C21 axial | 2.15

### O=Cc1c[nH]c(OCS(=O)(=O)N[C@H]2CNC[C@H]3CNC[C@@H]32)c1

1: O1-C2-C3-C4 180°; N5-C6-O7-C8 -66°; C6-O7-C8-S9 103°; O7-C8-S9-O10 -57°; C8-S9-N12-C13 71°; N12 on C13 equatorial; C18 on C17 equatorial; C20 on C21 equatorial; hydrogen bond N5-H···O10 1.98 Å | 0.00
2: O1-C2-C3-C4 180°; N5-C6-O7-C8 -152°; C6-O7-C8-S9 -97°; O7-C8-S9-O10 62°; C8-S9-N12-C13 -67°; N12 on C13 equatorial; C18 on C17 equatorial; C20 on C21 equatorial | 4.15
3: O1-C2-C3-C4 -180°; N5-C6-O7-C8 171°; C6-O7-C8-S9 94°; O7-C8-S9-O10 -55°; C8-S9-N12-C13 97°; N12 on C13 equatorial; C18 on C17 equatorial; C20 on C21 equatorial | 4.40
4: O1-C2-C3-C4 0°; N5-C6-O7-C8 176°; C6-O7-C8-S9 176°; O7-C8-S9-O10 56°; C8-S9-N12-C13 -65°; N12 on C13 equatorial; C18 on C17 equatorial; C20 on C21 equatorial | 4.93

### O=Cc1c[nH]nn1

1: O1-C2-C3-C4 0° | 0.00
2: O1-C2-C3-C4 179° | 3.76

### O=Cc1cc(C(=O)CC(=O)c2ccccc2)[nH]n1

1: O1-C2-C3-C4 0°; C4-C5-C6-O7 -10°; C5-C6-C8-C9 71°; C6-C8-C9-O10 -91°; C8-C9-C11-C12 -12°; hydrogen bond N17-H···O10 2.01 Å | 0.00
2: O1-C2-C3-C4 0°; C4-C5-C6-O7 180°; C5-C6-C8-C9 -64°; C6-C8-C9-O10 109°; C8-C9-C11-C12 178° | 0.10
3: O1-C2-C3-C4 0°; C4-C5-C6-O7 177°; C5-C6-C8-C9 -77°; C6-C8-C9-O10 -2°; C8-C9-C11-C12 -177° | 1.14
4: O1-C2-C3-C4 -1°; C4-C5-C6-O7 177°; C5-C6-C8-C9 -76°; C6-C8-C9-O10 -6°; C8-C9-C11-C12 1° | 1.15